**Heats of reaction (calculated, isolated molecules, 298.15 K, machine-learned potential, ±0.03 eV)**

reaction: type; reaction enthalpy (eV); ΔG (eV)
- OOCC=Cc1cccs1 + ClCl -> OOC(Cl)C=Cc1cccs1 + Cl: chlorination of a saturated carbon; -1.413; -1.377
- OOCC=Cc1cccs1 + O[N+](=O)[O-] -> O=[N+]([O-])c1csc(C=CCOO)c1 + O: nitration of the aromatic ring with nitric acid; -1.231; -1.170